Effects of one substituent (computed, gas phase, 298.15 K, ±0.6 kcal/mol)

**Deprotonation enthalpy**

substituent	molecule	product	deprotonation enthalpy (kcal/mol)
difluoromethyl	O=C(CC(F)F)c1ccc(C(F)(F)F)cc1	O=C([CH-]C(F)F)c1ccc(C(F)(F)F)cc1	338.6
acetoxy	CC(=O)OCC(=O)c1ccc(C(F)(F)F)cc1	CC(=O)O[CH-]C(=O)c1ccc(C(F)(F)F)cc1	345.2
H	CC(=O)c1ccc(C(F)(F)F)cc1	[CH2-]C(=O)c1ccc(C(F)(F)F)cc1	354.8
acetyl	CC(=O)CC(=O)c1ccc(C(F)(F)F)cc1	CC(=O)[CH-]C(=O)c1ccc(C(F)(F)F)cc1	331.2
2-furyl	O=C(Cc1ccco1)c1ccc(C(F)(F)F)cc1	O=C([CH-]c1ccco1)c1ccc(C(F)(F)F)cc1	336.8

**Proton affinity**

substituent	molecule	product	proton affinity (kcal/mol)
acetamido	C=CN1CCC(NC(C)=O)CC1=O	C=CN1CCC(NC(C)=O)CC1=[OH+]	221.2
methyl	C=CN1CCC(C)CC1=O	C=CN1CCC(C)CC1=[OH+]	217.6
fluoro	C=CN1CCC(F)CC1=O	C=CN1CCC(F)CC1=[OH+]	213.4
H	C=CN1CCCCC1=O	C=CN1CCCCC1=[OH+]	216.9
tert-butyl	C=CN1CCC(C(C)(C)C)CC1=O	C=CN1CCC(C(C)(C)C)CC1=[OH+]	219.3